A distorted molecule: calculated positions (bohr) and forces (hartree/bohr, ±0.00018); atoms in the order of the SMILES, hydrogens last

## CC#C[C@@H]1C(=O)NC(=O)[C@@H]1c1ccncc1

Energy above the relaxed shape: 0.0275 hartree

{"atoms": ["C", "C", "C", "C", "C", "O", "N", "C", "O", "C", "C", "C", "C", "N", "C", "C", "H", "H", "H", "H", "H", "H", "H", "H", "H", "H"],
 "positions": [[4.689, 3.426, 3.091], [3.143, 2.819, 0.938], [1.809, 2.357, -0.886], [0.165, 1.68, -2.965], [-1.513, 3.942, -3.689], [-0.843, 5.807, -4.695], [-3.735, 3.429, -2.773], [-4.24, 1.069, -1.751], [-6.114, 0.259, -0.755], [-1.781, -0.437, -2.248], [-0.949, -2.239, -0.381], [-1.447, -1.853, 2.254], [-0.632, -3.587, 4.006], [0.734, -5.63, 3.504], [1.174, -6.063, 0.981], [0.452, -4.416, -0.886], [4.346, 2.152, 4.635], [4.329, 5.424, 3.801], [6.671, 3.458, 2.65], [1.373, 1.144, -4.708], [-5.286, 4.727, -2.834], [-2.171, -1.524, -4.031], [-2.531, -0.293, 2.839], [-1.045, -3.26, 5.967], [2.349, -7.698, 0.522], [0.883, -4.824, -2.851]],
 "forces": [[-0.0009, 0.0379, 0.0156], [-0.0223, -0.0049, -0.0306], [0.019, 0.007, 0.0252], [0.019, -0.0165, -0.0321], [0.0578, -0.0337, 0.009], [0.011, 0.0426, -0.0263], [-0.136, 0.024, 0.0281], [0.0329, -0.0256, 0.0021], [-0.0005, 0.0168, -0.0065], [-0.0056, 0.0096, -0.0464], [0.0036, -0.0196, 0.0735], [0.0057, -0.0111, -0.0439], [0.0064, -0.0001, 0.0067], [0.0023, -0.0145, -0.0331], [0.0126, 0.002, 0.0358], [-0.0116, 0.0101, -0.0269], [-0.0004, -0.0062, 0.0063], [-0.002, -0.0247, -0.009], [0.0091, -0.0065, -0.0043], [-0.0201, 0.0074, 0.0283], [0.0361, -0.0231, -0.0013], [0.001, 0.0108, 0.0117], [-0.0111, 0.0172, 0.007], [-0.001, 0.0001, 0.0064], [-0.0073, 0.0042, 0.0031], [0.0022, -0.0032, 0.0018]]}

Bond to hydrogen, length, relaxed length, force on H away from its neighbour:
C1–H17 2.031 2.057 0.0087
C1–H18 2.151 2.056 -0.0256
C1–H19 2.031 2.055 0.0097
C4–H20 2.187 2.057 -0.0355
N7–H21 2.023 1.905 -0.0425
C10–H22 2.124 2.065 -0.0155
C12–H23 1.988 2.042 0.0216
C13–H24 2.031 2.046 0.0064
C15–H25 2.065 2.044 -0.0082
C16–H26 2.053 2.044 -0.0006